Proton affinities (computed, gas phase, 298.15 K, ±1.9 kJ/mol):

NCCC(=O)C(O)O:

| ion formed | atom | proton affinity (kJ/mol) |
| --- | --- | --- |
| [NH3+]CCC(=O)C(O)O | N | 928.1 |

O=C(CBr)C(O)Cl:

| ion formed | atom | proton affinity (kJ/mol) |
| --- | --- | --- |
| OC(Cl)C(=[OH+])CBr | O | 776.9 |

O=C(CCO)C(O)Br:

| ion formed | atom | proton affinity (kJ/mol) |
| --- | --- | --- |
| OCCC(=[OH+])C(O)Br | O | 832.8 |